Calculated enthalpies of isomers (isolated molecules, 298.15 K)

C10H15NO2 (±0.2 kcal/mol)

isomer: enthalpy above the lowest of these (kcal/mol)
C=CC[C@@H](C=C)OC/C=C/C(N)=O: 0.0
C=CC[C@@H](C=C)OC/C=C\C(N)=O: 0.5

C4H9NO (±0.3 kcal/mol)

C/C=C(\O)CN: 0.0
NCC/C=C\O: 2.5
N/C=C\CCO: 3.6
C=C[C@@H](O)CN: 6.7
C/C=C/OCN: 9.5
NC/C=C/CO: 11.0
CCO/C=C\N: 11.5
C=CN(C)CO: 12.3
CN(C)/C=C\O: 14.2
C=COCCN: 14.4
COC/C=C\N: 14.5
CO/C=C/CN: 16.8

C12H16FNO (±0.7 kcal/mol)

CC(C)(C)CC(=O)Nc1cccc(F)c1: 0.0
CC(C)CN(C=O)Cc1ccc(F)cc1: 10.5
COc1ccc(/C=C/N(C)CCF)cc1: 47.1

C17H31N3O (±0.9 kcal/mol)

NC(=O)[C@@H]1C[C@@H]2CCCC[C@@]2(CN[C@@H]2CCCCCN2)C1: 0.0
O=C(NC1CCCCC1)[C@@H]1CCC[C@H]2CNCNC[C@@H]2C1: 8.6
CC(=O)[C@@H]1CCCN(C[C@]23CCCC[C@H]2CNCN3)CC1: 26.3
CCN(C[C@H]1CC[C@](C#N)(OC)CC1)[C@@H]1CC[C@H]1N(C)C: 62.1